Isomers, computed (isolated molecules, 298.15 K)

**C13H28BN3O3 (±1.3 kJ/mol)**

isomer,enthalpy above the lowest of these (kJ/mol)
CN(C)[C@@H]1CC[C@@H](NC[C@H]2CC[C@@H](NO)C2)[C@@H]1B(O)O,0.0
CN(C)[C@@H]1CC[C@@H](NC[C@@H]2CC[C@H](NO)C2)[C@@H]1B(O)O,4.1
CN(C)[C@@H]1CC[C@@H](NC[C@@H]2CC[C@H](NO)C2)[C@H]1B(O)O,19.6
CN(C)[C@@H]1CC[C@@H](NC[C@@H]2CC[C@@H](NO)C2)[C@@H]1B(O)O,20.8

**C11H22F2N2O2Si (±1.2 kJ/mol)**

isomer,enthalpy above the lowest of these (kJ/mol)
CN1CC[C@@H]([Si](C)(C)C)[C@@H](C(F)F)[C@H]([N+](=O)[O-])C1,0.0
CN1CC[C@@H]([Si](C)(C)C)[C@H](C(F)F)[C@@H]([N+](=O)[O-])C1,1.7
CN1CC[C@@H]([Si](C)(C)C)[C@H](C(F)F)[C@H]([N+](=O)[O-])C1,6.6
CN1CC[C@@H]([Si](C)(C)C)[C@@H](C(F)F)[C@@H]([N+](=O)[O-])C1,15.5

**C12H21N (±1 kJ/mol)**

isomer,enthalpy above the lowest of these (kJ/mol)
C1CN[C@@H](C[C@]23CCC[C@H]2CC3)C1,0.0
C1CN[C@@H](C[C@@]23CCC[C@@H]2CC3)C1,2.0
C1CN[C@@H](C[C@]23CCC[C@@H]2CC3)C1,104.7
C1CN[C@@H](C[C@@]23CCC[C@H]2CC3)C1,107.4

**C9H7N7OS (±3 kJ/mol)**

isomer,enthalpy above the lowest of these (kJ/mol)
N#Cc1sncc1C(=O)N(CN)c1cnncn1,0.0
c1cc(SCNc2nnon2)c2nncnc2c1,194.5

**C7H17NOSi (±0.8 kJ/mol)**

isomer,enthalpy above the lowest of these (kJ/mol)
C[Si](C)(C)[C@@H](O)/C=C\CN,0.0
C[Si](C)(C)[C@@H](O)/C=C/CN,3.3

**C15H23N3O3S3 (±4 kJ/mol)**

isomer,enthalpy above the lowest of these (kJ/mol)
O=S(=O)(N[C@@H]1CC[C@@H](Cc2ncsn2)S1)[C@@]12CCCC[C@@H]1CCO2,0.0
C=C[C@@H]([C@@H](Oc1ncncc1CC)S[C@H]1CCCCS1)S(N)(=O)=O,62.1

**C13H13N5O (±3 kJ/mol)**

isomer,enthalpy above the lowest of these (kJ/mol)
C[C@@H](c1c[nH]c(C(N)=O)c1)c1ccc2nn[nH]c2c1,0.0
O=C(Cc1cccnc1)N1CCc2nncnc2C1,81.5
O=C(Nc1cccnc1)[C@@H]1CCCc2cnnnc21,107.3
Oc1cc(CCCc2ccc3[nH]nnc3c2)cnn1,135.6

**C14H27NO2 (±1.1 kJ/mol)**

isomer,enthalpy above the lowest of these (kJ/mol)
CO[C@@]12CCCC(C)(C)C[C@@H]1CN(CCO)C2,0.0
CO[C@@]12CCCC(C)(C)C[C@H]1CN(CCO)C2,9.5